# Conformers, calculated (isolated molecules, atoms numbered as in the SMILES, hydrogens last, ±0.1 kcal/mol)

## CS(=O)(=O)CC(=O)Nc1cccc2cscc12

conformer	shape	ΔE (kcal/mol)
1	C1-S2-C5-C6 -55°; S2-C5-C6-O7 131°; C5-C6-N8-C9 178°; C6-N8-C9-C10 18°; hydrogen bond N8-H···O3 2.02 Å	0.00
2	C1-S2-C5-C6 -178°; S2-C5-C6-O7 -141°; C5-C6-N8-C9 180°; C6-N8-C9-C10 -9°; hydrogen bond N8-H···O4 1.99 Å	2.05

## C=C(/C=C/C(=O)O)c1ccco1

conformer	shape	ΔE (kcal/mol)
1	C1-C2-C3-C4 -163°; C3-C4-C5-O6 2°; C4-C5-O7-H17 180°; C1-C2-C8-C9 -154°	0.00
2	C1-C2-C3-C4 -163°; C3-C4-C5-O6 -178°; C4-C5-O7-H17 180°; C1-C2-C8-C9 -154°	0.40
3	C1-C2-C3-C4 -35°; C3-C4-C5-O6 1°; C4-C5-O7-H17 -180°; C1-C2-C8-C9 175°	0.49
4	C1-C2-C3-C4 -35°; C3-C4-C5-O6 -178°; C4-C5-O7-H17 180°; C1-C2-C8-C9 175°	0.86
5	C1-C2-C3-C4 180°; C3-C4-C5-O6 0°; C4-C5-O7-H17 -180°; C1-C2-C8-C9 0°	1.69

## CC(=O)OCC(=O)O[C@H](C)CCl

conformer	shape	ΔE (kcal/mol)
1	C1-C2-O4-C5 -176°; C2-O4-C5-C6 61°; O4-C5-C6-O7 -155°; C5-C6-O8-C9 -171°; C6-O8-C9-C10 -146°	0.00
2	C1-C2-O4-C5 176°; C2-O4-C5-C6 -71°; O4-C5-C6-O7 -6°; C5-C6-O8-C9 -179°; C6-O8-C9-C10 -157°	0.17
3	C1-C2-O4-C5 -179°; C2-O4-C5-C6 65°; O4-C5-C6-O7 -165°; C5-C6-O8-C9 -176°; C6-O8-C9-C10 -159°	0.23
4	C1-C2-O4-C5 -175°; C2-O4-C5-C6 71°; O4-C5-C6-O7 9°; C5-C6-O8-C9 179°; C6-O8-C9-C10 -82°	0.29
5	C1-C2-O4-C5 178°; C2-O4-C5-C6 -67°; O4-C5-C6-O7 167°; C5-C6-O8-C9 178°; C6-O8-C9-C10 -157°	0.51